Computed reaction enthalpies from bond strengths (gas phase, 298.15 K, bond dissociation enthalpies in kJ/mol, machine-learned potential, ±2 kJ/mol)

COC(=O)CSCC(=O)O + hydrogen, [H][H] -> methane, C + O=C(O)CSCC(=O)O; broken C-O in COC(=O)CSCC(=O)O 367.7, H-H in hydrogen, [H][H] 435.4; formed C-H in methane, C 438.0, O-H in O=C(O)CSCC(=O)O 457.7; ΔH 803.1 - 895.7 = -92.6 kJ/mol

COC(=O)CSCC(=O)OC + chloromethane, CCl -> methane, C + COC(=O)CSC(Cl)C(=O)OC; broken H-C in COC(=O)CSCC(=O)OC 367.6, C-Cl in chloromethane, CCl 349.7; formed H-C in methane, C 438.0, C-Cl in COC(=O)CSC(Cl)C(=O)OC 279.8; ΔH 717.3 - 717.8 = -0.5 kJ/mol

COC(=O)CSCC(C)=O + ammonia, N -> CC(=O)CSCC(N)=O + methanol, CO; broken C-O in COC(=O)CSCC(C)=O 415.1, N-H in ammonia, N 448.6; formed C-N in CC(=O)CSCC(N)=O 413.1, O-H in methanol, CO 438.1; ΔH 863.7 - 851.2 = 12.5 kJ/mol

COC(=O)CSCC(N)=O + methane, C -> CC(=O)CSCC(N)=O + methanol, CO; broken C-O in COC(=O)CSCC(N)=O 423.4, C-H in methane, C 438.0; formed C-C in CC(=O)CSCC(N)=O 355.9, O-H in methanol, CO 438.1; ΔH 861.4 - 794.0 = 67.4 kJ/mol